A distorted molecule, calculated positions (nm) and forces (kJ/mol/nm, ±9). Atoms in the order of the SMILES, hydrogens last

# C#CC[C@@H](O)C(=O)Cc1ccc(N)cc1

Energy above the relaxed shape: 1012.6 kJ/mol

atom x y z Fx Fy Fz
C1 -0.1690 -0.1929 0.3696 1535 -23835 24434
C2 -0.1676 -0.1216 0.2968 -826 23235 -23063
C3 -0.1865 -0.0176 0.1958 3135 682 -3901
C4 -0.0706 0.0991 0.1796 1029 -2345 3850
O5 -0.0806 0.1761 0.3153 2196 -1107 -3004
C6 0.0728 0.0138 0.1907 -436 3736 5583
O7 0.1466 0.0379 0.2954 -2629 -955 -4351
C8 0.0939 -0.0906 0.0961 4985 2330 -2308
C9 0.0790 -0.0471 -0.0446 2739 4602 -2796
C10 -0.0101 -0.1015 -0.1440 2931 -6134 18022
C11 -0.0242 -0.0578 -0.2499 -3103 7202 -21350
C12 0.0477 0.0631 -0.3173 619 -5477 11565
N13 0.0363 0.1063 -0.4300 -4037 -1092 -13050
C14 0.1358 0.1204 -0.2304 948 -1273 3761
C15 0.1687 0.0770 -0.0961 -9422 -7115 -4867
H16 -0.1403 -0.2670 0.4505 -1070 1372 -1586
H17 -0.2762 0.0366 0.1914 -1354 387 759
H18 -0.1790 -0.0577 0.0864 -346 -100 1787
H19 -0.0684 0.1493 0.0795 -565 171 1246
H20 0.0158 0.1617 0.3457 -1737 314 -314
H21 0.1993 -0.1222 0.1091 -361 -24 110
H22 0.0411 -0.1690 0.1169 -3326 -4354 1262
H23 -0.0615 -0.1879 -0.1005 -222 46 -697
H24 -0.0920 -0.1098 -0.3349 1183 934 2010
H25 -0.0054 0.0256 -0.5088 1171 3012 2868
H26 0.1013 0.1603 -0.4839 443 317 696
H27 0.1911 0.1972 -0.2662 1660 2369 -1029
H28 0.2293 0.1113 -0.0329 4862 3102 4364